# Conformers of C#C[C@@H]1CCCC[C@@H](C(F)(F)F)C1 (computed, gas phase, atoms numbered as in the SMILES, hydrogens last, ±0.4 kJ/mol)

conformer: shape | energy above the lowest (kJ/mol)
- 1: C7-C8-C9-F10 -171° | 0.0
- 2: C7-C8-C9-F10 -177° | 1.3
- 3: C7-C8-C9-F10 179° | 2.9
- 4: C7-C8-C9-F10 -66° | 13.8
- 5: C7-C8-C9-F10 -162° | 13.8